## Calculated bond strengths (isolated molecules, 298.15 K, some bonds left out, from a machine-learned potential, ±1.9 kJ/mol)

### N#CCSC[N+](=O)[O-]

bond,radicals formed,bond dissociation enthalpy (kJ/mol)
C-N,[CH2]SCC#N + O=[N+][O-],219
C-S,[CH2]C#N + O=[N+]([O-])C[S],277
C-S,N#CC[S] + [CH2][N+](=O)[O-],309
C-H,N#C[CH]SC[N+](=O)[O-] + [H],370
C-H,N#CCS[CH][N+](=O)[O-] + [H],390
C-C,[C]#N + [CH2]SC[N+](=O)[O-],468

### O=CC(O)(O)C[SiH3]

bond,radicals formed,bond dissociation enthalpy (kJ/mol)
C-C,O=C[C](O)O + [CH2][SiH3],279
C-O,O=C[C](O)C[SiH3] + [OH],329
C-C,[CH]=O + O[C](O)C[SiH3],338
C-Si,[CH2]C(O)(O)C=O + [SiH3],367
C-H,O=[C]C(O)(O)C[SiH3] + [H],387
Si-H,O=CC(O)(O)C[SiH2] + [H],388
C-H,O=CC(O)(O)[CH][SiH3] + [H],413
O-H,[O]C(O)(C=O)C[SiH3] + [H],434

### CC=CP(=O)(O)O

bond,radicals formed,bond dissociation enthalpy (kJ/mol)
C-H,[CH2]C=CP(=O)(O)O + [H],367
C-C,[CH3] + [CH]=CP(=O)(O)O,429
C-P,[CH]=CC + O=[P](O)O,431
C-H,C[C]=CP(=O)(O)O + [H],447
C-H,CC=[C]P(=O)(O)O + [H],457
O-H,CC=CP([O])(=O)O + [H],479
O-P,CC=C[P](=O)O + [OH],504

### CSCCC(C)[N+](=O)[O-]

bond,radicals formed,bond dissociation enthalpy (kJ/mol)
C-N,C[CH]CCSC + O=[N+][O-],264
C-S,C[S] + [CH2]CC(C)[N+](=O)[O-],306
C-S,[CH3] + CC(CC[S])[N+](=O)[O-],307
C-C,[CH2]SC + [CH2]C(C)[N+](=O)[O-],349
C-C,[CH2]CSC + C[CH][N+](=O)[O-],360
C-C,CSCC[CH][N+](=O)[O-] + [CH3],368
C-H,CS[CH]CC(C)[N+](=O)[O-] + [H],388
C-H,CSCC[C](C)[N+](=O)[O-] + [H],388
C-H,[CH2]SCCC(C)[N+](=O)[O-] + [H],390
C-H,CSC[CH]C(C)[N+](=O)[O-] + [H],414
C-H,[CH2]C(CCSC)[N+](=O)[O-] + [H],432

### CC(=O)NC1CC1

bond,radicals formed,bond dissociation enthalpy (kJ/mol)
C-C,[CH3] + O=[C]NC1CC1,367
C-N,C[C]=O + [NH]C1CC1,377
C-H,[CH2]C(=O)NC1CC1 + [H],412
N-H,CC(=O)[N]C1CC1 + [H],419
C-H,CC(=O)N[C]1CC1 + [H],422
C-N,CC([NH])=O + [CH]1CC1,433
C-H,CC(=O)NC1[CH]C1 + [H],456

### N#CCBCCl

bond,radicals formed,bond dissociation enthalpy (kJ/mol)
C-Cl,[CH2]BCC#N + [Cl],316
C-H,N#CCB[CH]Cl + [H],364
C-H,N#C[CH]BCCl + [H],375
C-B,[CH2]C#N + [BH]CCl,415
C-B,[BH]CC#N + [CH2]Cl,436
B-H,N#CC[B]CCl + [H],443
C-C,[C]#N + [CH2]BCCl,480

### CN(C)C1CCN=N1

bond,radicals formed,bond dissociation enthalpy (kJ/mol)
C-N,C[N]C + [CH]1CCN=N1,281
C-H,CN(C)[C]1CCN=N1 + [H],306
C-N,[CH3] + C[N]C1CCN=N1,328
C-H,CN(C)C1C[CH]N=N1 + [H],361
C-H,[CH2]N(C)C1CCN=N1 + [H],390
C-H,CN(C)C1[CH]CN=N1 + [H],412

### OB(O)C1CCSCO1

bond,radicals formed,bond dissociation enthalpy (kJ/mol)
C-H,OB(O)C1CCS[CH]O1 + [H],388
C-H,OB(O)C1C[CH]SCO1 + [H],394
C-H,OB(O)C1[CH]CSCO1 + [H],418
O-H,[O]B(O)C1CCSCO1 + [H],478
B-O,[OH] + O[B]C1CCSCO1,633